Bond dissociation enthalpies of FCCSC1CC1 (computed, isolated molecules, 298.15 K, machine-learned potential, ±1.8 kJ/mol)

bond,radicals formed,bond dissociation enthalpy (kJ/mol)
C-F,fluorine atom ([F]) + [CH2]CSC1CC1,468
C-C,[CH2]F + [CH2]SC1CC1,355
C-S,[CH2]CF + [S]C1CC1,297
C-S,FCC[S] + [CH]1CC1,349
C-H,F[CH]CSC1CC1 + hydrogen atom ([H]),412
C-H,FC[CH]SC1CC1 + hydrogen atom ([H]),389
C-H,FCCS[C]1CC1 + hydrogen atom ([H]),418
C-H,FCCSC1[CH]C1 + hydrogen atom ([H]),455